**Conformers, calculated (gas phase, atoms numbered as in the SMILES, hydrogens last, ±0.4 kJ/mol)**

CCOC(=O)CC1CC1:

conformer,shape,ΔE (kJ/mol)
1,C1-C2-O3-C4 177°; C2-O3-C4-O5 1°; O3-C4-C6-C7 -172°; C4-C6-C7-C8 157°,0.00
2,C1-C2-O3-C4 83°; C2-O3-C4-O5 1°; O3-C4-C6-C7 172°; C4-C6-C7-C8 -156°,0.26
3,C1-C2-O3-C4 -81°; C2-O3-C4-O5 -3°; O3-C4-C6-C7 -68°; C4-C6-C7-C8 -146°,0.29
4,C1-C2-O3-C4 -81°; C2-O3-C4-O5 -2°; O3-C4-C6-C7 173°; C4-C6-C7-C8 -158°,0.34
5,C1-C2-O3-C4 -178°; C2-O3-C4-O5 -1°; O3-C4-C6-C7 -70°; C4-C6-C7-C8 -77°,0.39

CCOC(=O)CC1CCC1:

conformer,shape,ΔE (kJ/mol)
1,C1-C2-O3-C4 178°; C2-O3-C4-O5 0°; O3-C4-C6-C7 -177°; C4-C6-C7-C8 69°,0.00
2,C1-C2-O3-C4 -83°; C2-O3-C4-O5 0°; O3-C4-C6-C7 -171°; C4-C6-C7-C8 174°,0.20
3,C1-C2-O3-C4 -81°; C2-O3-C4-O5 -2°; O3-C4-C6-C7 -95°; C4-C6-C7-C8 69°,1.08
4,C1-C2-O3-C4 -83°; C2-O3-C4-O5 -2°; O3-C4-C6-C7 -99°; C4-C6-C7-C8 51°,2.83
5,C1-C2-O3-C4 -178°; C2-O3-C4-O5 0°; O3-C4-C6-C7 177°; C4-C6-C7-C8 -172°,3.12